Reaction energies (computed, gas phase, 298.15 K, ±0.04 eV)

reaction: type; ΔH (eV)
- CC(=O)Nc1cccc(C=CC[N+](=O)[O-])c1 + ClCl = CC(=O)Nc1ccc(Cl)c(C=CC[N+](=O)[O-])c1 + Cl: chlorination of the aromatic ring; -1.236
- CC(=O)Nc1cccc(C=CC[N+](=O)[O-])c1 + ClCl = O=C(CCl)Nc1cccc(C=CC[N+](=O)[O-])c1 + Cl: chlorination of a saturated carbon; -1.169
- CC(=O)OCC=Cc1cccc(C(C)(C)C)c1 + ClCl = CC(=O)OCC=Cc1cccc(C(C)(C)C)c1Cl + Cl: chlorination of the aromatic ring; -1.051
- CC(=O)OCC=Cc1cccc(C(C)(C)C)c1 + Br = CC(=O)OCCC(Br)c1cccc(C(C)(C)C)c1: addition of hydrogen bromide to the C=C bond; -0.730
- CC(=O)OCC=Cc1cccc(C(C)=O)c1 + ClCl = CC(=O)OCC=Cc1ccc(Cl)c(C(C)=O)c1 + Cl: chlorination of the aromatic ring; -1.082
- CC(=O)OCC=Cc1cccc(C(C)=O)c1 + [H][H] = CC(=O)OCCCc1cccc(C(C)=O)c1: hydrogenation of the C=C bond; -1.259